Heats of reaction (computed, gas phase, 298.15 K, ±0.5 kcal/mol)

| reaction | type | reaction enthalpy (kcal/mol) |
| --- | --- | --- |
| O=C(CO)C(O)[N+](=O)[O-] + methanol (CO) → COC(O)(CO)C(O)[N+](=O)[O-] | addition of methanol to the carbonyl group | -12.8 |
| O=C(CO)C(O)[N+](=O)[O-] + methane (C) → ethanol (CCO) + O=CC(O)[N+](=O)[O-] | exchange of groups with methane | 10.5 |
| O=C(CO)C(O)[N+](=O)[O-] + water (O) → O=[N+]([O-])C(O)C(O)(O)CO | hydration of the carbonyl group | -10.6 |
| O=C(CO)C(O)[N+](=O)[O-] + hydroxylamine (NO) → O=[N+]([O-])C(O)C(CO)=NO + water (O) | oxime formation | -10.7 |
| O=C(CO)C(O)[SiH3] + methanol (CO) → COC(O)(CO)C(O)[SiH3] | addition of methanol to the carbonyl group | -5.9 |
| O=C(CO)C(O)[SiH3] + water (O) → OCC(O)(O)C(O)[SiH3] | hydration of the carbonyl group | -5.7 |
| O=C(CO)C(O)[SiH3] + chlorine (ClCl) → O=C(CO)C(O)([SiH3])Cl + hydrogen chloride (Cl) | chlorination of a saturated carbon | -30.2 |
| O=C(CO)C(O)[SiH3] + chlorine (ClCl) → O=C(C(O)[SiH3])C(O)Cl + hydrogen chloride (Cl) | chlorination of a saturated carbon | -30.9 |
| C=C(C)C(Br)CO → C=C(C)C(=C)Br + water (O) | loss of water | 10.1 |
| C=C(C)C(Br)CO + bromine (BrBr) → CC(Br)(CBr)C(Br)CO | addition of bromine to the C=C bond | -24.9 |
| C=C(C)C(Br)CO → C=C(C)C=CO + hydrogen bromide (Br) | loss of hydrogen bromide | 10.9 |
| C=C(C)C(Br)CO + hydrogen ([H][H]) → CC(C)C(Br)CO | hydrogenation of the C=C bond | -28.7 |
| CC#CC(Br)CO → CC#CC(Br)C=O + hydrogen ([H][H]) | loss of hydrogen from the alcohol | 21.5 |
| CC#CC(Br)CO + hydrogen ([H][H]) → CC=CC(Br)CO | hydrogenation of the C#C bond to C=C | -40.8 |
| CC#CC(Br)CO + chlorine (ClCl) → CC#CC(Br)C(O)Cl + hydrogen chloride (Cl) | chlorination of a saturated carbon | -31.3 |
| CC#CC(Br)CO + hydrogen chloride (Cl) → CC#CC(Cl)CO + hydrogen bromide (Br) | exchange of bromine for chlorine | 2.6 |
| O=CC(Br)CO + hydroxylamine (NO) → OCC(Br)C=NO + water (O) | oxime formation | -12.9 |
| O=CC(Br)CO + water (O) → OCC(Br)C(O)O | hydration of the carbonyl group | -7.6 |
| O=CC(Br)CO → O=CC(Br)C=O + hydrogen ([H][H]) | loss of hydrogen from the alcohol | 23.3 |
| O=CC(Br)CO + methylamine (CN) → CN=CC(Br)CO + water (O) | imine formation with methylamine | -7.5 |
| OCC(Br)C(F)F → C=C(Br)C(F)F + water (O) | loss of water | 12.5 |
| OCC(Br)C(F)F → O=CC(Br)C(F)F + hydrogen ([H][H]) | loss of hydrogen from the alcohol | 22.7 |
| OCC(Br)C(F)F + hydrogen chloride (Cl) → OCC(Cl)C(F)F + hydrogen bromide (Br) | exchange of bromine for chlorine | 2.0 |
| OCC(Br)C(F)F → OCC=C(F)F + hydrogen bromide (Br) | loss of hydrogen bromide | 21.6 |
| OCC(Br)C1CC1 → C=C(Br)C1CC1 + water (O) | loss of water | 10.7 |
| OCC(Br)C1CC1 + methane (C) → CC(Br)C1CC1 + methanol (CO) | exchange of groups with methane | 6.4 |
| OCC(Br)C1CC1 + chlorine (ClCl) → OCC(Br)C1(Cl)CC1 + hydrogen chloride (Cl) | chlorination of a saturated carbon | -28.2 |
| OCC(Br)C1CC1 + methane (C) → BrCC1CC1 + ethanol (CCO) | exchange of groups with methane | 6.4 |
| OCC(Br)C1CCC1 + chlorine (ClCl) → OCC(Br)C1CC(Cl)C1 + hydrogen chloride (Cl) | chlorination of a saturated carbon | -31.5 |
| OCC(Br)C1CCC1 + methane (C) → BrCC1CCC1 + ethanol (CCO) | exchange of groups with methane | 6.8 |
| OCC(Br)C1CCC1 + methane (C) → CC(Br)C1CCC1 + methanol (CO) | exchange of groups with methane | 6.5 |
| OCC(Br)C1CCC1 + hydrogen ([H][H]) → CCC(C)C(Br)CO | opening of the four-membered ring with hydrogen | -33.8 |